Computed vibrations (gas phase, harmonic):

C(#C[C@H]1C[C@@H]2CCN[C@@H]2C1)c1cc2cnccc2c2nncnc12, C19H17N5:

Vibrational wavenumbers, cm⁻¹: 3, 21, 27, 77, 81, 96, 99, 120, 140, 216, 227, 252, 258, 298, 333, 363, 390, 403, 411, 413, 443, 473, 498, 510, 518, 539, 585, 597, 599, 629, 655, 665, 683, 709, 734, 777, 804, 825, 838, 842, 868, 871, 887, 895, 908, 919, 944, 957, 959, 972, 996, 1003, 1003, 1014, 1041, 1046, 1057, 1064, 1067, 1100, 1110, 1141, 1158, 1162, 1187, 1191, 1219, 1228, 1231, 1233, 1242, 1263, 1288, 1295, 1300, 1315, 1317, 1322, 1330, 1344, 1354, 1360, 1387, 1393, 1397, 1407, 1441, 1444, 1462, 1483, 1495, 1502, 1515, 1523, 1525, 1551, 1612, 1622, 1659, 2293, 2960, 3000, 3047, 3050, 3052, 3059, 3082, 3095, 3105, 3114, 3116, 3156, 3189, 3190, 3206, 3222, 3542
Zero-point energy: 868.5 kJ/mol
Entropy at 298.15 K (vibrations below 60 cm^-1 counted as 60): 582.2 J/(mol K)
Rotational constants (GHz): 0.582, 0.094, 0.083

C(#C[C@H]1C[C@H]2CNCN[C@@]23CNC[C@H]13)[C@H]1CCC[C@H]2CSCC[C@@H]21, C20H31N3S:

Vibrational wavenumbers, cm⁻¹: 0, 19, 25, 40, 66, 80, 112, 147, 154, 176, 203, 208, 220, 234, 250, 276, 296, 302, 319, 332, 347, 363, 394, 404, 420, 468, 474, 486, 499, 519, 520, 549, 557, 570, 578, 582, 631, 688, 710, 712, 739, 769, 778, 788, 829, 838, 846, 858, 882, 896, 905, 917, 934, 937, 944, 950, 956, 975, 991, 1004, 1008, 1018, 1032, 1042, 1049, 1066, 1077, 1083, 1103, 1109, 1113, 1125, 1135, 1144, 1156, 1157, 1161, 1171, 1178, 1188, 1204, 1209, 1213, 1223, 1227, 1228, 1247, 1260, 1276, 1276, 1286, 1288, 1302, 1307, 1324, 1329, 1330, 1340, 1343, 1347, 1351, 1360, 1366, 1369, 1371, 1380, 1383, 1388, 1394, 1401, 1404, 1431, 1454, 1469, 1477, 1478, 1482, 1487, 1491, 1493, 1495, 1504, 1509, 1518, 1522, 1526, 1533, 2303, 2980, 2991, 2998, 3012, 3017, 3018, 3023, 3023, 3031, 3033, 3034, 3034, 3042, 3047, 3054, 3056, 3060, 3066, 3081, 3083, 3089, 3089, 3089, 3093, 3100, 3111, 3112, 3114, 3500, 3566, 3567
Zero-point energy: 1296.7 kJ/mol
Entropy at 298.15 K (vibrations below 60 cm^-1 counted as 60): 632.8 J/(mol K)
Rotational constants (GHz): 0.436, 0.091, 0.082